Geometry (calculated, gas phase, Å, at the energy minimum)

14
C4H7NOS
H -2.036 0.748 1.859
S -0.680 2.162 0.441
H 1.991 0.412 -1.440
H 0.371 -1.378 -2.275
H 2.463 -1.192 -0.898
O -0.345 -1.144 1.635
H 1.659 -0.087 0.232
C 1.698 -0.421 -0.800
H -2.482 0.682 0.133
H 0.156 2.061 1.481
C 0.390 -0.967 -1.268
C -0.816 -0.556 0.689
C -1.659 0.687 0.843
N -0.709 -1.007 -0.631
SMILES: C/C=N\C(=O)CS

19
C6H8NO3P
O -0.681 -0.835 -4.142
C -1.301 -1.134 -2.994
N 1.212 0.083 -0.703
C -0.515 -0.752 -1.807
H -1.271 -1.122 -4.850
H -0.588 1.874 1.809
H -1.702 -1.324 -0.071
C 0.321 -0.338 0.168
H 1.958 1.715 1.385
P 0.625 -0.265 1.964
C 2.105 0.811 1.973
H -0.593 1.197 3.453
H 2.954 0.264 1.569
C -0.678 0.959 2.393
H -1.661 0.520 2.228
H 2.324 1.075 3.007
O -2.383 -1.656 -2.920
C -0.814 -0.890 -0.493
O 0.688 -0.180 -1.967
SMILES: CP(C)c1cc(C(=O)O)on1

27
C7H10F3N5O2
C 0.709 -1.743 0.767
C 1.423 -1.420 2.746
C 0.851 -0.391 0.896
N 1.296 -0.191 2.172
N -0.419 2.173 -1.893
C -1.851 2.135 -1.614
N 0.599 0.631 0.002
H -0.252 2.604 -2.790
N 0.276 -2.442 -0.382
C 0.690 1.949 0.297
H -2.026 1.552 -0.710
H 1.775 -1.550 3.753
H 1.278 3.221 -1.275
H 1.461 0.731 2.548
F -1.466 -3.612 0.612
O 1.019 -3.634 -0.548
H 1.110 -3.987 0.352
H -2.283 3.130 -1.465
O 1.046 2.383 1.384
C -1.110 -2.782 -0.372
C 0.335 2.863 -0.863
F -1.815 -1.658 -0.229
H -0.186 3.726 -0.433
N 1.072 -2.380 1.925
F -1.449 -3.351 -1.516
H 0.282 0.403 -0.932
H -2.367 1.642 -2.433
SMILES: CNCC(=O)Nc1[nH]cnc1N(O)C(F)(F)F

15
C5H7FO2
H -0.754 -0.162 1.822
H -1.494 -0.914 -0.718
H -0.192 -1.700 1.139
O 1.663 -0.371 -0.344
H -1.946 1.400 0.468
C -0.197 -0.620 1.007
C -0.707 -0.236 -0.385
C 0.546 -0.346 -1.255
H 0.637 0.507 -1.922
H 0.576 -1.270 -1.828
F 1.197 1.263 1.156
H 1.936 -0.531 1.639
C -1.315 1.153 -0.405
C 1.226 -0.115 0.930
O -1.175 1.940 -1.304
SMILES: O=C[C@H]1CO[C@@H](F)C1

33
C9H16N2O4S2
H -0.452 2.258 -1.663
H 3.910 -0.899 2.014
C -0.374 -0.999 -0.784
C 0.687 1.257 -0.142
O 1.899 0.831 2.287
H 0.555 2.076 0.563
H -2.314 -2.288 -2.035
H -1.535 -0.084 -2.376
N -2.066 -2.750 -1.180
H -2.761 -3.364 -0.790
H -1.595 0.938 2.779
O -2.930 0.207 -0.381
S -1.991 0.893 0.469
H 4.585 0.706 1.776
H -3.332 0.889 2.346
H 4.302 -0.339 0.373
N 2.024 0.734 0.038
C -2.346 0.476 2.143
H -2.338 -0.607 2.234
H 0.616 -1.463 -0.713
C -1.324 -2.078 -0.262
H -0.521 -1.447 -2.893
O -1.888 2.324 0.373
H 2.497 0.363 -0.769
C 3.921 -0.041 1.347
S 0.746 0.518 -2.810
C -0.346 0.170 0.208
C -0.574 -0.579 -2.237
H -0.077 -0.225 1.187
H 1.288 2.554 -1.749
C 2.531 0.538 1.285
O -1.326 -2.368 0.920
C 0.528 1.798 -1.555
SMILES: CC(=O)N[C@H]1CSC[C@H](C(N)=O)[C@@H]1S(C)(=O)=O

33
C9H16N2O4S2
C 0.151 -3.342 -1.039
O -1.918 -0.076 -1.629
H -3.096 1.071 1.026
S 0.607 1.732 -2.576
H 0.080 3.362 -0.916
C -0.921 1.606 -0.194
H -1.368 2.267 0.550
C 1.858 1.135 -1.428
O 1.860 -2.417 0.358
H -0.105 -0.874 -1.563
H -3.835 0.000 -0.089
H 2.345 1.981 -0.936
C 1.086 -0.475 2.812
C -2.019 0.642 -0.650
H -0.657 -3.513 -0.328
N -3.159 0.725 0.082
H 2.102 -0.167 0.242
C 0.283 0.943 0.508
H 0.702 -0.948 3.713
C -0.454 2.510 -1.343
O -1.109 0.937 2.690
H 1.654 -1.187 2.215
H 2.600 0.607 -2.022
H 1.660 0.412 3.071
O -0.999 -1.188 1.433
H -0.282 -3.096 -2.006
C 1.000 -2.229 -0.493
S -0.346 -0.001 1.906
H 0.748 -4.246 -1.111
H -1.318 2.895 -1.882
C 1.279 0.180 -0.385
H 0.841 1.754 0.987
N 0.730 -0.998 -1.003
SMILES: CC(=O)N[C@H]1CSC[C@@H](C(N)=O)[C@H]1S(C)(=O)=O